# Computed conformers (isolated molecules, atoms numbered as in the SMILES, hydrogens last, ±0.1 kcal/mol)

## CC(=O)Nc1cccnc1OC(C)=O

| conformer | shape | ΔE (kcal/mol) |
| --- | --- | --- |
| 1 | C1-C2-N4-C5 177°; C2-N4-C5-C6 -1°; N9-C10-O11-C12 72°; C10-O11-C12-C13 -169° | 0.00 |
| 2 | C1-C2-N4-C5 175°; C2-N4-C5-C6 0°; N9-C10-O11-C12 51°; C10-O11-C12-C13 14° | 1.06 |
| 3 | C1-C2-N4-C5 14°; C2-N4-C5-C6 -75°; N9-C10-O11-C12 105°; C10-O11-C12-C13 177° | 2.37 |
| 4 | C1-C2-N4-C5 2°; C2-N4-C5-C6 62°; N9-C10-O11-C12 117°; C10-O11-C12-C13 -177°; hydrogen bond N4-H···O14 2.20 Å | 2.65 |

## CC(=O)Nc1cccnc1OS(=O)(=O)O

| conformer | shape | ΔE (kcal/mol) |
| --- | --- | --- |
| 1 | C1-C2-N4-C5 -177°; C2-N4-C5-C6 1°; N9-C10-O11-S12 36°; C10-O11-S12-O13 53°; O11-S12-O15-H23 50°; hydrogen bond O15-H···N9 1.77 Å | 0.00 |
| 2 | C1-C2-N4-C5 -178°; C2-N4-C5-C6 -3°; N9-C10-O11-S12 -36°; C10-O11-S12-O13 -54°; O11-S12-O15-H23 -50°; hydrogen bond O15-H···N9 1.76 Å | 0.03 |
| 3 | C1-C2-N4-C5 -180°; C2-N4-C5-C6 0°; N9-C10-O11-S12 -38°; C10-O11-S12-O13 -53°; O11-S12-O15-H23 -50°; hydrogen bond O15-H···N9 1.77 Å | 0.04 |

## CC(=O)Nc1cccnc1S

| conformer | shape | ΔE (kcal/mol) |
| --- | --- | --- |
| 1 | C1-C2-N4-C5 179°; C2-N4-C5-C6 17°; N9-C10-S11-H19 14° | 0.00 |
| 2 | C1-C2-N4-C5 -178°; C2-N4-C5-C6 15°; N9-C10-S11-H19 12° | 0.03 |
| 3 | C1-C2-N4-C5 -1°; C2-N4-C5-C6 -56°; N9-C10-S11-H19 -5° | 2.77 |
| 4 | C1-C2-N4-C5 173°; C2-N4-C5-C6 -118°; N9-C10-S11-H19 145° | 4.28 |

## CC(=O)Nc1cccnc1S(C)(=O)=O

| conformer | shape | ΔE (kcal/mol) |
| --- | --- | --- |
| 1 | C1-C2-N4-C5 -178°; C2-N4-C5-C6 -10°; N9-C10-S11-C12 -35°; hydrogen bond N4-H···O14 1.89 Å | 0.00 |
| 2 | C1-C2-N4-C5 177°; C2-N4-C5-C6 -5°; N9-C10-S11-C12 -41°; hydrogen bond N4-H···O13 1.87 Å | 0.05 |
| 3 | C1-C2-N4-C5 -4°; C2-N4-C5-C6 -42°; N9-C10-S11-C12 -19°; hydrogen bond N4-H···O13 2.07 Å | 6.21 |

## CC(=O)Nc1ncccc1-c1ccc(Cl)cc1

| conformer | shape | ΔE (kcal/mol) |
| --- | --- | --- |
| 1 | C1-C2-N4-C5 2°; C2-N4-C5-N6 10°; C9-C10-C11-C12 -124° | 0.00 |
| 2 | C1-C2-N4-C5 -168°; C2-N4-C5-N6 126°; C9-C10-C11-C12 126° | 0.28 |
| 3 | C1-C2-N4-C5 -169°; C2-N4-C5-N6 126°; C9-C10-C11-C12 -54° | 0.31 |
| 4 | C1-C2-N4-C5 7°; C2-N4-C5-N6 123°; C9-C10-C11-C12 132° | 1.99 |
| 5 | C1-C2-N4-C5 178°; C2-N4-C5-N6 -1°; C9-C10-C11-C12 -92° | 5.19 |

## CC(=O)Nc1ncccc1C1CCC1

| conformer | shape | ΔE (kcal/mol) |
| --- | --- | --- |
| 1 | C1-C2-N4-C5 170°; C2-N4-C5-N6 -127°; C9-C10-C11-C12 -132° | 0.00 |
| 2 | C1-C2-N4-C5 0°; C2-N4-C5-N6 3°; C9-C10-C11-C12 -9° | 0.55 |
| 3 | C1-C2-N4-C5 -165°; C2-N4-C5-N6 123°; C9-C10-C11-C12 -62° | 0.73 |
| 4 | C1-C2-N4-C5 -2°; C2-N4-C5-N6 -1°; C9-C10-C11-C12 -104° | 1.88 |
| 5 | C1-C2-N4-C5 172°; C2-N4-C5-N6 -123°; C9-C10-C11-C12 -114° | 2.67 |